Computed geometry and vibrations (isolated molecules, Å, at the energy minimum)

**CP(C)[C@@H]1C[C@@H](C(F)F)[C@@H](C(=O)O)C[C@]1(C=O)NN, C11H19F2N2O3P**

Vibrational wavenumbers, cm⁻¹: 33, 50, 66, 76, 82, 87, 94, 132, 145, 164, 176, 186, 200, 220, 228, 245, 248, 263, 279, 301, 321, 343, 357, 369, 377, 390, 431, 500, 525, 570, 586, 623, 635, 659, 691, 704, 728, 751, 786, 800, 821, 831, 860, 890, 913, 925, 935, 960, 971, 990, 1026, 1046, 1057, 1098, 1102, 1108, 1120, 1151, 1157, 1161, 1189, 1208, 1239, 1257, 1270, 1298, 1308, 1320, 1324, 1331, 1337, 1350, 1366, 1376, 1392, 1406, 1407, 1436, 1443, 1467, 1470, 1478, 1484, 1485, 1514, 1516, 1662, 1775, 1799, 2904, 2996, 3028, 3034, 3042, 3048, 3088, 3098, 3114, 3115, 3117, 3126, 3127, 3135, 3137, 3436, 3475, 3586, 3761
Zero-point energy: 194.2 kcal/mol
Entropy at 298.15 K (vibrations below 60 cm^-1 counted as 60): 615.7 J/(mol K)
Rotational constants (GHz): 0.433, 0.291, 0.214

38
C11H19F2N2O3P
C 1.00 -0.94 2.58
O -1.47 -2.85 -1.84
O 1.03 -0.42 3.67
C 3.45 1.44 -0.58
N -0.57 0.77 1.78
H 1.53 3.73 -0.47
C -0.70 -1.52 0.90
C 1.23 -0.05 0.28
H -3.45 -3.53 -0.96
H -2.47 -0.54 0.19
C -2.08 -2.27 -0.97
H -2.31 1.12 2.66
F -2.72 0.07 -2.58
C 1.00 2.78 -0.43
H 1.57 -1.88 2.39
C -1.60 -1.04 -0.25
O -3.25 -2.72 -0.48
H 0.84 2.44 -1.46
H -1.05 0.95 -0.76
H -1.21 0.42 3.66
H 4.14 0.69 -0.20
C 0.21 -0.40 1.40
C -0.85 -0.05 -1.16
H 3.98 2.39 -0.63
H 0.04 2.93 0.05
H 0.84 -1.34 -1.42
H 2.08 -0.73 0.41
H 1.15 0.33 -1.86
P 2.03 1.62 0.56
H 0.08 1.42 2.21
C 0.65 -0.30 -1.12
H -1.08 -0.89 -3.18
H -0.06 -2.34 0.55
F -0.88 1.09 -3.21
H 3.15 1.17 -1.59
H -1.32 -1.90 1.71
N -1.59 0.41 2.72
C -1.36 -0.03 -2.58

**CC(=S)[S@@](C)=O, C3H6OS2**

Vibrational wavenumbers, cm⁻¹: 47, 140, 192, 209, 247, 290, 333, 388, 482, 569, 685, 850, 953, 960, 1012, 1110, 1138, 1264, 1323, 1397, 1456, 1462, 1466, 1470, 3037, 3050, 3100, 3158, 3164, 3175
Zero-point energy: 54.5 kcal/mol
Entropy at 298.15 K (vibrations below 60 cm^-1 counted as 60): 366.2 J/(mol K)
Rotational constants (GHz): 3.648, 1.839, 1.405

12
C3H6OS2
C 1.29 -0.06 1.29
H 0.69 -0.94 1.53
O -1.54 0.43 1.19
H -2.40 -0.28 -1.48
H -0.78 -0.12 -2.24
C -1.32 -0.35 -1.32
H 1.08 0.66 2.08
H -1.06 -1.33 -0.93
H 2.35 -0.30 1.26
C 0.85 0.51 -0.02
S -0.93 0.89 -0.07
S 1.77 0.88 -1.29

**C[C@@]1(C(F)(F)F)CCCCN1, C7H12F3N**

Vibrational wavenumbers, cm⁻¹: 64, 129, 190, 233, 239, 283, 304, 312, 339, 380, 429, 467, 480, 550, 565, 596, 615, 732, 757, 830, 858, 889, 918, 936, 1008, 1020, 1074, 1082, 1125, 1160, 1168, 1179, 1188, 1216, 1218, 1284, 1299, 1319, 1351, 1374, 1390, 1397, 1409, 1417, 1479, 1490, 1496, 1506, 1509, 1523, 1527, 3007, 3037, 3045, 3054, 3055, 3085, 3089, 3096, 3108, 3133, 3150, 3543
Zero-point energy: 121.1 kcal/mol
Entropy at 298.15 K (vibrations below 60 cm^-1 counted as 60): 406.7 J/(mol K)
Rotational constants (GHz): 1.676, 0.935, 0.916

23
C7H12F3N
H 1.59 0.90 -1.35
C -0.08 -0.54 1.16
C -2.28 -0.27 0.01
C -0.79 1.68 0.20
F 0.44 2.20 0.27
H -2.32 -1.35 -0.14
H -2.77 -0.02 0.94
H 1.81 0.52 1.26
H 1.65 -2.00 -0.45
N -0.22 -0.25 -1.25
H 1.87 -1.13 1.84
C -0.81 0.16 0.01
F -1.41 2.30 -0.82
H -0.70 0.21 -2.02
C 1.45 -0.49 1.07
H 1.48 -0.53 -2.38
H 2.99 -0.85 -0.40
H -0.42 -0.14 2.11
C 1.91 -0.95 -0.31
H -2.82 0.21 -0.81
C 1.23 -0.13 -1.40
F -1.42 2.06 1.33
H -0.39 -1.59 1.12

**COC(=O)CNC(=O)CC(N)=O, C6H10N2O4**

Vibrational wavenumbers, cm⁻¹: 20, 45, 52, 60, 95, 145, 160, 178, 214, 262, 296, 360, 386, 440, 486, 498, 537, 592, 594, 642, 691, 714, 794, 901, 911, 965, 1014, 1025, 1029, 1124, 1163, 1186, 1199, 1220, 1244, 1250, 1271, 1342, 1377, 1419, 1462, 1485, 1498, 1499, 1508, 1561, 1621, 1721, 1770, 1798, 3062, 3064, 3071, 3097, 3143, 3156, 3190, 3539, 3622, 3707
Zero-point energy: 109.3 kcal/mol
Entropy at 298.15 K (vibrations below 60 cm^-1 counted as 60): 481.3 J/(mol K)
Rotational constants (GHz): 2.795, 0.330, 0.307

22
C6H10N2O4
C 0.94 -2.34 -0.67
H -3.25 3.44 0.06
H 0.97 1.77 -0.15
O -1.19 3.20 0.17
O 0.39 -4.49 0.21
C 1.06 -0.97 -0.05
H 2.17 -4.08 1.92
N 2.08 -3.37 1.22
C -2.34 3.95 -0.24
N 0.07 -0.11 -0.33
C 0.09 1.23 0.18
H 1.74 -2.43 -1.40
H -0.72 -0.38 -0.90
H -0.01 -2.48 -1.18
C -1.15 1.95 -0.30
O -1.98 1.46 -1.02
O 2.02 -0.64 0.65
H 2.51 -2.46 1.34
H 0.11 1.25 1.27
H -2.34 4.08 -1.32
C 1.09 -3.50 0.31
H -2.25 4.91 0.25

**CCOc1cccc2c(C=O)occ12, C11H10O3**

Vibrational wavenumbers, cm⁻¹: 49, 103, 108, 114, 158, 177, 202, 254, 295, 296, 304, 341, 475, 490, 525, 535, 599, 645, 648, 720, 735, 775, 784, 807, 837, 869, 874, 919, 986, 1001, 1012, 1065, 1093, 1129, 1150, 1185, 1190, 1194, 1255, 1279, 1305, 1311, 1395, 1403, 1417, 1426, 1444, 1473, 1488, 1494, 1510, 1530, 1589, 1605, 1687, 1720, 2963, 3022, 3054, 3066, 3136, 3141, 3191, 3222, 3230, 3292
Zero-point energy: 117.6 kcal/mol
Entropy at 298.15 K (vibrations below 60 cm^-1 counted as 60): 453.8 J/(mol K)
Rotational constants (GHz): 1.678, 0.398, 0.323

24
C11H10O3
C 1.52 -1.82 -0.90
C -0.24 -0.05 0.54
O 2.74 -1.39 -3.94
H 2.06 0.36 -4.70
H -1.83 2.64 2.86
H -0.10 -1.52 2.08
C 1.08 -2.10 0.36
H 1.39 -3.01 0.84
H -3.24 1.81 2.19
H -0.62 2.24 -1.50
H -2.06 -0.38 2.42
C 0.20 -1.23 1.09
C 2.09 -0.36 -3.87
C 0.21 0.27 -0.78
H -2.76 1.53 3.87
O -1.06 0.85 1.11
H 2.18 -2.48 -1.44
C -1.51 0.56 2.43
H -0.65 0.45 3.09
C 1.31 0.00 -2.71
C -0.03 1.34 -1.61
C 1.08 -0.61 -1.49
O 0.63 1.18 -2.77
C -2.39 1.71 2.86